# Conformers, calculated (isolated molecules, atoms numbered as in the SMILES, hydrogens last, ±0.004 eV)

## OB(O)[C@]1(Cc2nnc(/C=N\c3cc(Br)ncn3)[nH]2)CCCCN1

| conformer | shape | energy above the lowest (eV) |
| --- | --- | --- |
| 1 | H25-O1-B2-O3 3°; O1-B2-O3-H26 0°; O1-B2-C4-C5 73°; B2-C4-C5-C6 55°; C4-C5-C6-N7 -141°; B2 on C4 axial; C5 on C4 equatorial; hydrogen bond N19-H···N24 2.08 Å | 0.000 |
| 2 | H25-O1-B2-O3 179°; O1-B2-O3-H26 5°; O1-B2-C4-C5 -88°; B2-C4-C5-C6 -55°; C4-C5-C6-N7 104°; B2 on C4 axial; C5 on C4 equatorial; hydrogen bond O1-H···N24 2.24 Å; hydrogen bond N19-H···N18 1.96 Å | 0.043 |
| 3 | H25-O1-B2-O3 -2°; O1-B2-O3-H26 179°; O1-B2-C4-C5 -104°; B2-C4-C5-C6 54°; C4-C5-C6-N7 -139°; B2 on C4 axial; C5 on C4 equatorial; hydrogen bond N19-H···N24 2.10 Å | 0.208 |
| 4 | H25-O1-B2-O3 -1°; O1-B2-O3-H26 4°; O1-B2-C4-C5 -99°; B2-C4-C5-C6 56°; C4-C5-C6-N7 -136°; hydrogen bond N19-H···N24 2.06 Å | 0.246 |
| 5 | H25-O1-B2-O3 -8°; O1-B2-O3-H26 6°; O1-B2-C4-C5 -106°; B2-C4-C5-C6 60°; C4-C5-C6-N7 -85° | 0.664 |

## OB(O)C1(Cl)CCC1

| conformer | shape | energy above the lowest (eV) |
| --- | --- | --- |
| 1 | H9-O1-B2-O3 -180°; O1-B2-O3-H10 0°; O1-B2-C4-Cl5 0° | 0.000 |
| 2 | H9-O1-B2-O3 -4°; O1-B2-O3-H10 4°; O1-B2-C4-Cl5 -91° | 0.244 |

## OB(O)C1(Cl)CCCCCC1

| conformer | shape | energy above the lowest (eV) |
| --- | --- | --- |
| 1 | H12-O1-B2-O3 -171°; O1-B2-O3-H13 2°; O1-B2-C4-Cl5 -41° | 0.000 |
| 2 | H12-O1-B2-O3 172°; O1-B2-O3-H13 -3°; O1-B2-C4-Cl5 63° | 0.027 |
| 3 | H12-O1-B2-O3 -178°; O1-B2-O3-H13 174°; O1-B2-C4-Cl5 -154° | 0.072 |
| 4 | H12-O1-B2-O3 -4°; O1-B2-O3-H13 4°; O1-B2-C4-Cl5 -90° | 0.144 |
| 5 | H12-O1-B2-O3 -4°; O1-B2-O3-H13 4°; O1-B2-C4-Cl5 -85° | 0.150 |

## OB(O)[C@]1(F)C[C@]2(F)[C@H](Cl)C[C@@H]2S1

| conformer | shape | energy above the lowest (eV) |
| --- | --- | --- |
| 1 | H14-O1-B2-O3 -173°; O1-B2-O3-H15 178°; O1-B2-C4-F5 -168° | 0.000 |
| 2 | H14-O1-B2-O3 -176°; O1-B2-O3-H15 2°; O1-B2-C4-F5 -153° | 0.046 |
| 3 | H14-O1-B2-O3 0°; O1-B2-O3-H15 -2°; O1-B2-C4-F5 -38° | 0.179 |